Isomers (computed, gas phase, 298.15 K)

C10H13NSSi (±0.02 eV)

| isomer | relative enthalpy (eV) |
| --- | --- |
| C=C[C@H]([SiH3])S/C=C/c1ccncc1 | 2.933 |
| C[Si](C)(C)c1csc2cccnc12 | 0.000 |
| C[Si](C)(C)c1nsc2ccccc12 | 0.089 |

C6H6BrN3O2 (±0.01 eV)

| isomer | relative enthalpy (eV) |
| --- | --- |
| O/N=C/c1ccc(NO)c(Br)n1 | 0.000 |
| O/N=C\c1ccc(NO)c(Br)n1 | 0.076 |

C11H14S (±0.01 eV)

| isomer | relative enthalpy (eV) |
| --- | --- |
| CS/C=C\CCc1ccccc1 | 0.000 |
| CS/C=C/CCc1ccccc1 | 0.025 |

C9H16O2 (±0.02 eV)

| isomer | relative enthalpy (eV) |
| --- | --- |
| CC[C@H]1CCC[C@@H]1OC(C)=O | 0.186 |
| CC(C)(C)C/C(O)=C/[C@H]1CO1 | 2.116 |
| CC(=O)[C@H]1C[C@@H](C(C)C)CO1 | 0.987 |
| CC(=O)CC(=O)CC(C)(C)C | 0.579 |
| C[C@H]1C[C@@H](C(C)(C)C)OC1=O | 0.000 |
| COC/C=C/[C@H]1C[C@@H]1COC | 3.376 |